## Geometry, calculated (isolated molecules, Å, at the energy minimum)

30
C12H11N5OS
N -0.04 -0.83 -3.14
H 0.06 4.14 1.21
S 1.48 -0.18 -3.33
C -0.27 3.14 0.93
C 0.16 2.15 2.02
H -1.36 3.17 0.85
C -0.85 -1.67 0.68
C -1.18 -2.92 0.12
H 1.33 2.45 -0.36
C 0.30 2.81 -0.43
H 1.87 -3.82 -1.03
C -0.21 -3.68 -0.49
N 0.81 0.03 1.11
N -1.46 0.36 1.78
H -0.46 -4.63 -0.93
H -2.81 -1.13 1.42
N -0.71 -0.10 -2.31
N 1.28 1.08 -2.33
H 2.48 -1.62 -0.04
C 1.47 -2.00 -0.00
O -0.52 1.76 -1.00
C -1.78 -0.82 1.31
H -0.36 2.39 2.95
C 1.12 -3.21 -0.55
H -2.21 -3.27 0.17
C -0.15 0.74 1.62
H 0.26 3.66 -1.11
C 0.48 -1.20 0.61
H 1.23 2.23 2.18
C 0.05 0.96 -1.87

Structure: c1ccc2nc(CCCOc3nnsn3)ncc2c1

27
C11H10O5S
H -1.00 -1.34 0.88
H -3.27 2.89 -3.66
C 2.33 -0.52 0.87
H 0.76 -5.07 2.26
S -1.88 3.24 -1.85
O -1.11 4.32 -2.40
H 0.61 -4.18 3.78
O -1.19 1.03 -0.52
H 3.22 1.23 -0.00
H 3.26 -0.93 1.24
C -0.09 -0.79 0.68
O 0.09 -3.11 2.08
C 0.63 2.31 -1.00
H -2.98 1.38 -2.76
C 2.31 0.68 0.18
O 2.32 -2.98 2.26
C 0.16 -4.35 2.80
H -0.86 -4.69 2.90
C -0.71 2.17 -1.11
H -1.72 2.03 -3.86
C 1.15 -1.24 1.12
H 1.20 3.13 -1.40
C -2.52 2.27 -3.17
C 1.07 1.15 -0.27
C 1.27 -2.52 1.87
O -2.94 3.48 -0.93
C -0.09 0.41 -0.00

Structure: COC(=O)c1ccc2cc(S(C)(=O)=O)oc2c1

28
C8H8BrN7O4
N 0.92 2.88 1.44
H 2.87 1.03 0.39
C 1.42 1.81 -0.63
C 0.47 1.99 0.54
N 1.66 -2.15 -1.92
C 1.57 -2.11 -0.54
H 0.89 1.54 -1.54
O 2.34 0.77 -0.37
N 0.24 3.15 2.53
C -0.72 1.31 0.75
O 3.19 -3.33 -1.00
N 2.49 -2.82 0.03
H -3.30 -1.15 -1.19
N 2.64 -2.88 -2.20
C -1.39 1.66 1.91
H 1.93 2.76 -0.78
N -0.31 -0.66 -0.68
H -2.24 -2.27 -0.29
N -0.91 2.56 2.77
C 0.53 -1.32 0.18
H -3.77 -1.73 0.43
O -2.34 -0.33 0.46
H -0.14 -0.72 -1.67
C -2.94 -1.44 -0.20
H -2.33 1.20 2.18
Br -1.94 1.23 -1.82
C -1.29 0.26 -0.17
O 0.45 -1.28 1.39

Structure: CO[C@](Br)(NC(=O)c1nnon1)c1cnnnc1CO